## Computed geometry (isolated molecules, Å, at the energy minimum)

28
C10H12N2O3S
H -1.7164 -2.9077 0.2456
H 0.0395 -3.0452 0.3950
H -0.6659 -2.4580 -1.1193
O 2.3104 -0.0793 -2.9817
C -0.7671 -2.4566 -0.0375
C -1.8799 -0.2474 -0.1414
H -0.0577 2.5020 -0.3023
H 3.7486 1.2976 -1.3274
H 1.1132 0.4637 1.9836
N -0.8523 2.1532 -0.8189
C 1.4009 0.3651 0.9488
S -1.9975 1.5049 0.1645
C -0.6998 -1.0131 0.4937
H -1.8481 -0.3551 -1.2243
N 0.9242 -0.5143 -1.2240
C 0.6160 -0.3671 0.0748
C -0.9769 -1.1943 3.1427
H 1.6114 -0.6287 -3.3531
H 3.1847 1.5598 1.1015
H -1.2631 2.8364 -1.4382
C -0.8409 -1.0674 1.9527
O -3.2603 1.9103 -0.3668
C 2.0138 0.0742 -1.6753
C 2.5508 0.9789 0.4466
H -2.8227 -0.6451 0.2338
C 2.8735 0.8447 -0.8883
H -1.1015 -1.2729 4.1941
O -1.6370 1.7616 1.5213
SMILES: C#C[C@@](C)(CS(N)(=O)=O)c1cccc(O)n1

34
C13H14BrFN2O3
H 0.5344 2.5571 -1.3662
C -0.1699 0.6007 -1.7716
C 2.3386 -1.7956 -1.6762
H -2.0470 1.1206 -1.2095
C 0.5696 0.4460 -3.0328
H 1.5322 -1.9763 -2.3978
C 0.5655 -1.0496 -0.0721
C 2.1574 -1.7116 2.1168
C 0.8535 -1.2680 2.2816
C 0.5237 1.5963 -0.8584
H -1.8984 -0.4990 0.4546
H -1.1383 0.9567 2.8677
H 2.7810 -1.9768 2.9559
H -0.0178 1.6799 0.0836
F 3.8709 -2.3102 0.6746
O -0.2238 -0.7576 -1.1451
C 1.8660 -1.5315 -0.2911
Br 0.2066 -1.1575 4.0578
H -2.4410 2.7069 0.3879
C -2.8014 1.4613 1.8184
O -3.0452 1.9713 0.5208
H -2.9029 2.2452 2.5702
H -1.9536 0.3973 -2.6968
C 1.2047 0.3372 -4.0501
C 2.6376 -1.8365 0.8281
H -3.5879 0.7177 1.9728
H 1.5494 1.2955 -0.6581
C -1.3928 -0.4650 1.4160
H -1.9018 -1.1668 2.0870
N -1.4730 0.9095 1.9145
C 0.0249 -0.9208 1.2171
N -1.4941 1.0262 -2.0541
O 3.5017 -1.8333 -2.0031
H 1.7714 0.2309 -4.9421
SMILES: C#C[C@@](C)(N)Oc1c(C=O)c(F)cc(Br)c1CNCO

45
C16H23N3O3
C 1.8437 -0.3486 -1.8167
H -2.1035 -0.4455 -2.4144
C 0.9828 0.6179 -1.2911
C -0.5308 0.4210 -1.2513
H 0.4489 3.4233 -1.2094
H -0.5590 1.7369 0.7208
N -0.6982 0.8519 1.1928
C 0.8973 -1.5214 1.5038
N 1.4798 1.7410 -0.7605
C -2.4798 -0.3892 0.1947
C -1.0171 -0.4696 -2.3940
H -2.9835 0.3946 -0.3702
H -3.8293 -0.0474 1.8886
C 2.4159 -3.6647 0.9902
C 1.7513 -2.6873 1.2262
H 3.2057 2.7522 -0.2605
H -1.6211 0.9697 3.1041
C 0.3330 -1.6588 2.9195
H -2.4246 1.8996 1.8370
H -0.6990 -1.5044 -2.2909
H 0.2188 -1.8787 -0.4933
C -0.9576 -0.1667 0.1388
O -1.2188 1.6665 -1.3231
H -2.7742 -1.3590 -0.2033
H -0.2696 -2.5620 3.0115
H -0.9565 -2.2596 0.7256
H -2.4671 -1.1133 2.2308
O -0.2958 3.7363 -1.7427
C -1.8998 0.9663 2.0502
C -0.8238 2.5911 -2.3201
H 1.1592 -1.7133 3.6249
H -1.7116 2.8962 -2.8688
H -0.2773 -0.7921 3.1628
H 1.0787 0.3557 1.5441
H 1.4597 -1.2350 -2.3012
N 3.1695 -0.2426 -1.7618
C -0.2238 -1.5070 0.4283
C 2.8054 1.8459 -0.6950
H -0.6462 -0.0967 -3.3485
H 4.7204 0.9433 -1.0918
H -0.1124 2.1128 -3.0006
O 1.7205 -0.3708 1.4202
H 3.0201 -4.5131 0.7860
C -2.7767 -0.2247 1.6786
C 3.6464 0.8494 -1.1702
SMILES: C#C[C@@](C)(O)C[C@@]1([C@@](C)(OCO)c2cnccn2)CCCN1

45
C16H23N3O3
H -2.3085 0.7599 2.6448
H 2.6217 2.2293 -1.6894
H 0.8701 -3.9733 0.0431
H -0.2435 1.8643 -2.6227
C 0.2683 1.0229 0.5977
H -0.4437 2.0321 2.7245
C -1.6295 -1.3516 -0.9233
H -1.4262 3.2894 1.9244
C 0.4040 -0.1930 1.5169
C 1.6379 -0.8391 1.7017
C 0.1674 -3.2271 -0.2371
C 0.2858 0.6283 -0.9214
H -1.4134 -2.0136 3.5071
C 2.0818 0.2945 -2.4530
C -2.4864 -1.9486 -2.0385
N -0.6707 -0.6107 2.1842
O -2.4637 1.7051 2.5380
C 1.8891 1.7992 -2.3712
C 1.4342 1.9687 0.9230
C -0.5295 -1.6726 2.9854
C 0.6870 -2.3098 3.1379
H 2.3602 1.5701 0.5167
C 0.4739 1.8999 -1.8033
H 0.7901 -3.1666 3.7893
N 1.5007 -0.1578 -1.1901
H 1.9880 2.2923 -3.3362
H 3.1252 -0.0098 -2.5202
H 1.5582 2.0798 1.9989
O -0.9842 1.6626 0.7691
H 1.2547 2.9518 0.4966
H -3.0179 -2.8163 -1.6555
C -1.2753 2.2183 2.0416
H 1.5546 -0.1003 -3.3320
H 1.3057 -1.1499 -1.1835
H -3.2109 -1.2028 -2.3619
H -1.8689 -2.2488 -2.8828
H -1.8167 0.6895 -1.4106
O -2.5420 -1.1198 0.1340
H -0.7910 -0.2132 -2.5119
H 2.5139 -0.5007 1.1711
C -0.6211 -2.3623 -0.5336
N 1.7841 -1.8904 2.4991
H 0.2746 2.8169 -1.2579
C -1.0078 -0.0411 -1.4541
H -2.0807 -0.6558 0.8451
SMILES: C#C[C@@](C)(O)C[C@]1([C@@](C)(OCO)c2cnccn2)CCCN1

45
C16H23N3O3
H 1.3482 1.8129 4.6454
O -0.3948 0.3610 3.4286
C 1.7044 1.3916 3.7081
H 1.4190 -2.2092 1.0721
H 1.9525 -2.2790 -2.1176
H -2.7739 -1.6635 -4.5470
C 0.5246 1.2039 2.7603
C -0.0109 0.2210 0.3704
O 1.7877 -0.5808 -0.9372
H 0.0750 2.3517 0.0066
H -2.3588 1.6978 1.2885
C -2.3772 -2.0498 -2.4655
C -2.0844 -1.5414 -3.7228
H -3.2970 -2.5883 -2.2808
H -0.9844 0.0274 2.7226
H 0.8180 -0.2282 -3.1307
H 1.8181 1.1410 1.0319
C -1.7478 1.5196 -0.7751
H -1.6614 -0.9900 0.5421
H 0.3491 1.4023 -1.4427
C -0.5397 3.6417 2.3819
C 2.5746 -1.5660 -1.5761
C -0.1137 -0.7431 -2.9419
H 3.1721 -2.0919 -0.8263
N -1.5436 -1.9020 -1.4348
C -0.4110 -1.2306 -1.6649
H 3.9751 -0.3507 -2.0698
H 2.1568 0.4213 3.9064
C -0.2417 1.4611 -0.5310
C -0.0762 2.5358 2.5177
H -0.9600 4.6086 2.2559
H -3.2953 0.4882 0.4065
H 0.7887 -3.1384 -0.2913
O 3.3777 -0.9479 -2.5258
H -2.0982 2.5345 -0.9577
C 0.5072 -0.9972 -0.4733
H 2.4468 2.0606 3.2764
C 1.0282 0.5310 1.4706
H -0.3159 -2.4775 0.8957
C 0.6056 -2.2815 0.3557
N -1.3483 -0.1109 0.9352
H 1.4930 -0.3895 1.8196
H -2.0359 0.9063 -1.6301
C -2.3066 0.9310 0.5163
N -0.9456 -0.8927 -3.9718
SMILES: C#C[C@@](C)(O)C[C@]1([C@](C)(OCO)c2cnccn2)CCCN1

32
C10H15N5O2
H -0.9370 -2.2658 1.1563
H -3.9930 0.9912 1.0195
C 0.9871 1.7114 -1.0623
C 1.9390 -0.2855 -0.9512
H -1.1892 -0.7096 -2.2779
N 1.5524 -2.6225 -0.5764
C 2.3617 -1.6713 -0.8418
H 0.4041 3.5260 -0.4452
C -2.9562 1.0700 0.7061
N -0.6107 -0.0108 -0.4134
H -0.7918 2.5154 -0.9256
N 2.3003 1.7690 -1.3565
H 0.6213 2.6711 2.9888
H -2.9066 1.1200 -0.3828
C -0.4684 -1.4297 1.6694
H 0.6110 -1.5335 1.6071
H -2.2376 -1.1999 -0.9404
H 3.4180 -1.8665 -1.0036
O 2.2450 -3.8415 -0.5370
O -2.3097 -0.0876 1.2011
N 0.1524 2.8213 -1.1248
H -0.6718 -2.0045 -1.1844
C 0.6922 0.3928 -0.7766
C -0.2735 1.0081 1.7336
C -0.9073 -0.1245 1.0186
C -1.2036 -1.0539 -1.2454
C 0.1957 1.8958 2.4007
N 2.9047 0.5674 -1.2997
H 1.5491 -4.4709 -0.3365
H -2.5203 1.9768 1.1318
H 2.8212 2.5691 -1.6633
H -0.7783 -1.4275 2.7117
SMILES: C#C[C@@](C)(OC)N(C)c1c(/C=N/O)n[nH]c1N